Calculated effects of one substituent (isolated molecules, 298.15 K, from a machine-learned potential, ±2 kJ/mol):

Bond dissociation enthalpy:

substituent: molecule, product, bond dissociation enthalpy (kJ/mol)
formyl: CCC(C=O)NC(=O)c1ccccc1, CC[C](C=O)NC(=O)c1ccccc1 + [H], 331.4
vinyl: C=CC(CC)NC(=O)c1ccccc1, C=C[C](CC)NC(=O)c1ccccc1 + [H], 340.9
acetyl: CCC(NC(=O)c1ccccc1)C(C)=O, CC[C](NC(=O)c1ccccc1)C(C)=O + [H], 342.0
carboxy: CCC(NC(=O)c1ccccc1)C(=O)O, CC[C](NC(=O)c1ccccc1)C(=O)O + [H], 351.7
ethynyl: C#CC(CC)NC(=O)c1ccccc1, C#C[C](CC)NC(=O)c1ccccc1 + [H], 352.4
methoxycarbonyl: CCC(NC(=O)c1ccccc1)C(=O)OC, CC[C](NC(=O)c1ccccc1)C(=O)OC + [H], 354.1
phenyl: CCC(NC(=O)c1ccccc1)c1ccccc1, CC[C](NC(=O)c1ccccc1)c1ccccc1 + [H], 356.0
nitro: CCC(NC(=O)c1ccccc1)[N+](=O)[O-], CC[C](NC(=O)c1ccccc1)[N+](=O)[O-] + [H], 361.7
cyano: CCC(C#N)NC(=O)c1ccccc1, CC[C](C#N)NC(=O)c1ccccc1 + [H], 362.0
carbamoyl: CCC(NC(=O)c1ccccc1)C(N)=O, CC[C](NC(=O)c1ccccc1)C(N)=O + [H], 381.6
acetamido: CCC(NC(C)=O)NC(=O)c1ccccc1, CC[C](NC(C)=O)NC(=O)c1ccccc1 + [H], 382.1
hydroxymethyl: CCC(CO)NC(=O)c1ccccc1, CC[C](CO)NC(=O)c1ccccc1 + [H], 384.6
hydroxy: CCC(O)NC(=O)c1ccccc1, CC[C](O)NC(=O)c1ccccc1 + [H], 385.4
aminomethyl: CCC(CN)NC(=O)c1ccccc1, CC[C](CN)NC(=O)c1ccccc1 + [H], 387.2
methylthio: CCC(NC(=O)c1ccccc1)SC, CC[C](NC(=O)c1ccccc1)SC + [H], 387.9
amino: CCC(N)NC(=O)c1ccccc1, CC[C](N)NC(=O)c1ccccc1 + [H], 388.6
H: CCCNC(=O)c1ccccc1, CC[CH]NC(=O)c1ccccc1 + [H], 388.6
methylsulfonyl: CCC(NC(=O)c1ccccc1)S(C)(=O)=O, CC[C](NC(=O)c1ccccc1)S(C)(=O)=O + [H], 388.8
mercapto: CCC(S)NC(=O)c1ccccc1, CC[C](S)NC(=O)c1ccccc1 + [H], 389.0
cyclopropyl: CCC(NC(=O)c1ccccc1)C1CC1, CC[C](NC(=O)c1ccccc1)C1CC1 + [H], 389.7
dimethylamino: CCC(NC(=O)c1ccccc1)N(C)C, CC[C](NC(=O)c1ccccc1)N(C)C + [H], 391.3
isopropyl: CCC(NC(=O)c1ccccc1)C(C)C, CC[C](NC(=O)c1ccccc1)C(C)C + [H], 395.1
methyl: CCC(C)NC(=O)c1ccccc1, CC[C](C)NC(=O)c1ccccc1 + [H], 395.8
ethyl: CCC(CC)NC(=O)c1ccccc1, CC[C](CC)NC(=O)c1ccccc1 + [H], 395.9
chloro: CCC(Cl)NC(=O)c1ccccc1, CC[C](Cl)NC(=O)c1ccccc1 + [H], 397.7
trifluoromethyl: CCC(NC(=O)c1ccccc1)C(F)(F)F, CC[C](NC(=O)c1ccccc1)C(F)(F)F + [H], 398.1
tert-butyl: CCC(NC(=O)c1ccccc1)C(C)(C)C, CC[C](NC(=O)c1ccccc1)C(C)(C)C + [H], 400.4
bromo: CCC(Br)NC(=O)c1ccccc1, CC[C](Br)NC(=O)c1ccccc1 + [H], 401.8
methoxy: CCC(NC(=O)c1ccccc1)OC, CC[C](NC(=O)c1ccccc1)OC + [H], 408.3
fluoro: CCC(F)NC(=O)c1ccccc1, CC[C](F)NC(=O)c1ccccc1 + [H], 411.3
acetoxy: CCC(NC(=O)c1ccccc1)OC(C)=O, CC[C](NC(=O)c1ccccc1)OC(C)=O + [H], 415.1

vinyl: C=CCC(=O)N(C)CN, [CH2]C=C + CN([C]=O)CN, 294.6
ethynyl: C#CCC(=O)N(C)CN, C#C[CH2] + CN([C]=O)CN, 308.5
4-methylphenyl: Cc1ccc(CC(=O)N(C)CN)cc1, [CH2]c1ccc(C)cc1 + CN([C]=O)CN, 312.1
phenyl: CN(CN)C(=O)Cc1ccccc1, CN([C]=O)CN + [CH2]c1ccccc1, 312.2
dimethylamino: CN(C)CC(=O)N(C)CN, [CH2]N(C)C + CN([C]=O)CN, 322.6
cyano: CN(CN)C(=O)CC#N, CN([C]=O)CN + [CH2]C#N, 323.1
formyl: CN(CN)C(=O)CC=O, CN([C]=O)CN + [CH2]C=O, 325.5
mercapto: CN(CN)C(=O)CS, CN([C]=O)CN + [CH2]S, 327.5
amino: CN(CN)C(=O)CN, CN([C]=O)CN + [CH2]N, 329.1
methylthio: CSCC(=O)N(C)CN, [CH2]SC + CN([C]=O)CN, 330.0
acetyl: CC(=O)CC(=O)N(C)CN, [CH2]C(C)=O + CN([C]=O)CN, 337.3
methoxy: COCC(=O)N(C)CN, [CH2]OC + CN([C]=O)CN, 338.6
acetamido: CC(=O)NCC(=O)N(C)CN, [CH2]NC(C)=O + CN([C]=O)CN, 340.9
chloro: CN(CN)C(=O)CCl, CN([C]=O)CN + [CH2]Cl, 341.2
methoxycarbonyl: COC(=O)CC(=O)N(C)CN, [CH2]C(=O)OC + CN([C]=O)CN, 342.3
carboxy: CN(CN)C(=O)CC(=O)O, CN([C]=O)CN + [CH2]C(=O)O, 342.9
cyclopropyl: CN(CN)C(=O)CC1CC1, CN([C]=O)CN + [CH2]C1CC1, 343.7
nitro: CN(CN)C(=O)C[N+](=O)[O-], CN([C]=O)CN + [CH2][N+](=O)[O-], 345.1
bromo: CN(CN)C(=O)CBr, CN([C]=O)CN + [CH2]Br, 347.1
acetoxy: CC(=O)OCC(=O)N(C)CN, [CH2]OC(C)=O + CN([C]=O)CN, 349.8
carbamoyl: CN(CN)C(=O)CC(N)=O, CN([C]=O)CN + [CH2]C(N)=O, 352.6
fluoro: CN(CN)C(=O)CF, CN([C]=O)CN + [CH2]F, 353.2
hydroxy: CN(CN)C(=O)CO, CN([C]=O)CN + [CH2]O, 353.3
tert-butyl: CN(CN)C(=O)CC(C)(C)C, CN([C]=O)CN + [CH2]C(C)(C)C, 355.3
methyl: CCC(=O)N(C)CN, [CH2]C + CN([C]=O)CN, 355.9
trifluoromethyl: CN(CN)C(=O)CC(F)(F)F, CN([C]=O)CN + [CH2]C(F)(F)F, 357.0
ethyl: CCCC(=O)N(C)CN, [CH2]CC + CN([C]=O)CN, 357.3
isopropyl: CC(C)CC(=O)N(C)CN, [CH2]C(C)C + CN([C]=O)CN, 359.0
H: CC(=O)N(C)CN, [CH3] + CN([C]=O)CN, 361.1
difluoromethyl: CN(CN)C(=O)CC(F)F, CN([C]=O)CN + [CH2]C(F)F, 364.2
aminomethyl: CN(CN)C(=O)CCN, CN([C]=O)CN + [CH2]CN, 366.6
benzyl: CN(CN)C(=O)CCc1ccccc1, CN([C]=O)CN + [CH2]Cc1ccccc1, 368.6
hydroxymethyl: CN(CN)C(=O)CCO, CN([C]=O)CN + [CH2]CO, 370.9
methylsulfonyl: CN(CN)C(=O)CS(C)(=O)=O, CN([C]=O)CN + [CH2]S(C)(=O)=O, 377.2

Deprotonation enthalpy:

substituent: molecule, product, deprotonation enthalpy (kJ/mol)
4-(trifluoromethyl)phenyl: CC(=O)CC(CC=O)c1ccc(C(F)(F)F)cc1, CC(=O)CC([CH-]C=O)c1ccc(C(F)(F)F)cc1, 1451.6
dimethylphosphino: CC(=O)CC(CC=O)P(C)C, CC(=O)CC([CH-]C=O)P(C)C, 1456.5
formyl: CC(=O)CC(C=O)CC=O, CC(=O)CC(C=O)[CH-]C=O, 1471.1
amino: CC(=O)CC(N)CC=O, CC(=O)CC(N)[CH-]C=O, 1478.4
allyl: C=CCC(CC=O)CC(C)=O, C=CCC([CH-]C=O)CC(C)=O, 1481.3
H: CC(=O)CCCC=O, CC(=O)CC[CH-]C=O, 1495.7
methyl: CC(=O)CC(C)CC=O, CC(=O)CC(C)[CH-]C=O, 1499.4